Computed enthalpies of homolysis (gas phase, 298.15 K, ±2 kJ/mol):

CN(C)c1cccc(F)n1:

bond: radicals formed | enthalpy of homolysis (kJ/mol)
- C-N: [CH3] + C[N]c1cccc(F)n1 | 309.9
- C-N: C[N]C + Fc1ccc[c]n1 | 411.1
- C-F: CN(C)c1ccc[c]n1 + [F] | 529.5
- C-H: [CH2]N(C)c1cccc(F)n1 + [H] | 380.1
- C-H: CN(C)c1[c]ccc(F)n1 + [H] | 472.9
- C-H: CN(C)c1c[c]cc(F)n1 + [H] | 470.7
- C-H: CN(C)c1cc[c]c(F)n1 + [H] | 487.2

CC(O)CCC#N:

- C-C: [CH3] + N#CCC[CH]O | 366.8
- C-O: C[CH]CCC#N + [OH] | 404.6
- C-C: C[CH]O + [CH2]CC#N | 371.5
- C-C: [CH2]C(C)O + [CH2]C#N | 355.9
- C-C: [CH2]CC(C)O + [C]#N | 508.6
- C-H: [CH2]C(O)CCC#N + [H] | 428.1
- C-H: C[C](O)CCC#N + [H] | 396.9
- O-H: CC([O])CCC#N + [H] | 446.1
- C-H: CC(O)[CH]CC#N + [H] | 426.5
- C-H: CC(O)C[CH]C#N + [H] | 391.6

C=CN1CCC(Br)CC1=O:

- C-N: [CH]=C + O=C1CC(Br)CC[N]1 | 452.4
- C-Br: C=CN1CC[CH]CC1=O + [Br] | 295.8
- C-H: [CH]=CN1CCC(Br)CC1=O + [H] | 468.2
- C-H: C=[C]N1CCC(Br)CC1=O + [H] | 469.3
- C-H: C=CN1[CH]CC(Br)CC1=O + [H] | 389.6
- C-H: C=CN1C[CH]C(Br)CC1=O + [H] | 404.8
- C-H: C=CN1CC[C](Br)CC1=O + [H] | 409.3
- C-H: C=CN1CCC(Br)[CH]C1=O + [H] | 384.9

OCC(O)CCc1ccccc1:

- C-O: [OH] + [CH2]C(O)CCc1ccccc1 | 402.1
- C-C: [CH2]O + O[CH]CCc1ccccc1 | 356.5
- C-O: OC[CH]CCc1ccccc1 + [OH] | 411.8
- C-C: O[CH]CO + [CH2]Cc1ccccc1 | 365.2
- C-C: [CH2]C(O)CO + [CH2]c1ccccc1 | 327.9
- C-C: [CH2]CC(O)CO + [c]1ccccc1 | 431.0
- O-H: [O]CC(O)CCc1ccccc1 + [H] | 440.6
- C-H: O[CH]C(O)CCc1ccccc1 + [H] | 397.3
- C-H: OC[C](O)CCc1ccccc1 + [H] | 391.5
- O-H: [O]C(CO)CCc1ccccc1 + [H] | 443.1
- C-H: OCC(O)[CH]Cc1ccccc1 + [H] | 416.5
- C-H: OCC(O)C[CH]c1ccccc1 + [H] | 369.5
- C-H: OCC(O)CCc1[c]cccc1 + [H] | 469.8
- C-H: OCC(O)CCc1c[c]ccc1 + [H] | 472.0
- C-H: OCC(O)CCc1cc[c]cc1 + [H] | 473.9

CC1CCN(N)CC1:

- C-C: [CH3] + NN1CC[CH]CC1 | 374.9
- N-N: CC1CC[N]CC1 + [NH2] | 268.9
- C-H: [CH2]C1CCN(N)CC1 + [H] | 427.0
- C-H: C[C]1CCN(N)CC1 + [H] | 407.8
- C-H: CC1[CH]CN(N)CC1 + [H] | 420.0
- C-H: CC1C[CH]N(N)CC1 + [H] | 388.2
- N-H: CC1CCN([NH])CC1 + [H] | 339.9

NCc1ccc2ccc(C3CC3)cc2n1:

- C-N: [NH2] + [CH2]c1ccc2ccc(C3CC3)cc2n1 | 312.3
- C-C: [CH2]N + [c]1ccc2ccc(C3CC3)cc2n1 | 382.1
- C-C: NCc1ccc2cc[c]cc2n1 + [CH]1CC1 | 472.6
- N-H: [NH]Cc1ccc2ccc(C3CC3)cc2n1 + [H] | 416.4
- C-H: N[CH]c1ccc2ccc(C3CC3)cc2n1 + [H] | 314.9
- C-H: NCc1[c]cc2ccc(C3CC3)cc2n1 + [H] | 471.5
- C-H: NCc1c[c]c2ccc(C3CC3)cc2n1 + [H] | 468.9
- C-H: NCc1ccc2[c]cc(C3CC3)cc2n1 + [H] | 471.2
- C-H: NCc1ccc2c[c]c(C3CC3)cc2n1 + [H] | 469.8
- C-H: NCc1ccc2ccc([C]3CC3)cc2n1 + [H] | 405.5
- C-H: NCc1ccc2ccc(C3[CH]C3)cc2n1 + [H] | 453.0
- C-H: NCc1ccc2ccc(C3CC3)[c]c2n1 + [H] | 478.6

NCCOCC(N)=O:

- C-N: [NH2] + [CH2]COCC(N)=O | 367.8
- C-C: [CH2]N + [CH2]OCC(N)=O | 342.6
- C-O: [CH2]CN + NC(=O)C[O] | 366.7
- C-O: NCC[O] + [CH2]C(N)=O | 351.6
- C-C: [CH2]OCCN + N[C]=O | 358.4
- C-N: NCCOC[C]=O + [NH2] | 424.6
- N-H: [NH]CCOCC(N)=O + [H] | 426.2
- C-H: N[CH]COCC(N)=O + [H] | 389.5
- C-H: NC[CH]OCC(N)=O + [H] | 399.9
- C-H: NCCO[CH]C(N)=O + [H] | 377.2
- N-H: [NH]C(=O)COCCN + [H] | 483.5

COC(=O)N1CC1C(N)=O:

- C-O: [CH3] + NC(=O)C1CN1C([O])=O | 368.2
- C-O: C[O] + NC(=O)C1CN1[C]=O | 423.8
- C-N: CO[C]=O + NC(=O)C1C[N]1 | 377.2
- C-C: COC(=O)N1[CH]C1 + N[C]=O | 399.1
- C-N: COC(=O)N1CC1[C]=O + [NH2] | 430.0
- C-H: [CH2]OC(=O)N1CC1C(N)=O + [H] | 417.6
- C-H: COC(=O)N1[CH]C1C(N)=O + [H] | 447.4
- C-H: COC(=O)N1C[C]1C(N)=O + [H] | 431.7
- N-H: COC(=O)N1CC1C([NH])=O + [H] | 480.1